Conformers of CC(=O)C/C=C/[C@@H](C=O)c1ccc([N+](=O)[O-])cc1, calculated (isolated molecules, atoms numbered as in the SMILES, hydrogens last, ±0.004 eV):

conformer	shape	relative energy (eV)
1	C1-C2-C4-C5 170°; C2-C4-C5-C6 -127°; C5-C6-C7-C8 125°; C6-C7-C8-O9 9°; C6-C7-C10-C11 105°	0.000
2	C1-C2-C4-C5 180°; C2-C4-C5-C6 111°; C5-C6-C7-C8 -29°; C6-C7-C8-O9 121°; C6-C7-C10-C11 139°	0.002
3	C1-C2-C4-C5 -165°; C2-C4-C5-C6 130°; C5-C6-C7-C8 125°; C6-C7-C8-O9 13°; C6-C7-C10-C11 -69°	0.007
4	C1-C2-C4-C5 89°; C2-C4-C5-C6 -113°; C5-C6-C7-C8 126°; C6-C7-C8-O9 10°; C6-C7-C10-C11 107°	0.015
5	C1-C2-C4-C5 86°; C2-C4-C5-C6 -112°; C5-C6-C7-C8 129°; C6-C7-C8-O9 12°; C6-C7-C10-C11 111°	0.015